Computed vibrations (gas phase, harmonic):

CC(=O)[C@H]1COC(=O)[C@@H]1CC(=O)O, C8H10O5

Vibrational wavenumbers, cm⁻¹: 31, 53, 64, 82, 115, 155, 168, 183, 216, 227, 323, 361, 429, 502, 537, 590, 602, 614, 637, 658, 717, 766, 851, 874, 931, 958, 969, 987, 1003, 1068, 1076, 1098, 1145, 1164, 1191, 1210, 1233, 1263, 1271, 1301, 1322, 1372, 1386, 1396, 1412, 1424, 1472, 1486, 1490, 1528, 1776, 1801, 1852, 3040, 3041, 3061, 3074, 3083, 3114, 3142, 3152, 3166, 3762
Zero-point energy: 472 kJ/mol
Entropy at 298.15 K (vibrations below 60 cm^-1 counted as 60): 472.5 J/(mol K)
Rotational constants (GHz): 1.002, 0.743, 0.491

CC(=O)[C@H]1COC(=O)[C@H]1CF, C7H9FO3

Vibrational wavenumbers, cm⁻¹: 47, 80, 106, 134, 163, 166, 185, 240, 292, 360, 386, 520, 575, 600, 662, 692, 709, 814, 907, 945, 962, 1001, 1011, 1062, 1070, 1076, 1129, 1163, 1202, 1204, 1239, 1256, 1269, 1326, 1355, 1367, 1400, 1413, 1430, 1470, 1486, 1517, 1538, 1774, 1845, 3044, 3068, 3069, 3091, 3110, 3118, 3136, 3154, 3169
Zero-point energy: 413 kJ/mol
Entropy at 298.15 K (vibrations below 60 cm^-1 counted as 60): 428.3 J/(mol K)
Rotational constants (GHz): 1.739, 0.907, 0.704

CC(=O)[C@H]1COC(=O)[C@H]1F, C6H7FO3

Vibrational wavenumbers, cm⁻¹: 57, 78, 126, 145, 172, 224, 255, 336, 400, 473, 543, 606, 683, 704, 742, 851, 900, 938, 968, 995, 1039, 1070, 1112, 1149, 1204, 1218, 1240, 1278, 1315, 1351, 1369, 1401, 1412, 1475, 1488, 1530, 1780, 1861, 3042, 3046, 3102, 3118, 3141, 3168, 3169
Zero-point energy: 337 kJ/mol
Entropy at 298.15 K (vibrations below 60 cm^-1 counted as 60): 403.5 J/(mol K)
Rotational constants (GHz): 2.649, 0.988, 0.815

CC(=O)[C@H]1COC(=O)[C@@H]1F, C6H7FO3

Vibrational wavenumbers, cm⁻¹: 26, 68, 142, 144, 165, 248, 281, 336, 376, 503, 544, 608, 614, 647, 722, 871, 895, 963, 978, 1034, 1062, 1110, 1119, 1152, 1199, 1213, 1228, 1268, 1321, 1369, 1388, 1405, 1420, 1474, 1484, 1537, 1777, 1875, 3043, 3054, 3071, 3096, 3113, 3161, 3170
Zero-point energy: 337 kJ/mol
Entropy at 298.15 K (vibrations below 60 cm^-1 counted as 60): 403.7 J/(mol K)
Rotational constants (GHz): 2.394, 1.008, 0.771

CC(=O)[C@H]1COC(=O)[C@@H]1Oc1ccccc1, C12H12O4

Vibrational wavenumbers, cm⁻¹: 18, 30, 48, 63, 116, 124, 145, 167, 216, 264, 275, 293, 352, 402, 419, 501, 506, 562, 585, 611, 621, 630, 665, 702, 722, 767, 832, 839, 874, 899, 908, 961, 975, 979, 999, 1018, 1038, 1047, 1065, 1101, 1114, 1125, 1142, 1172, 1194, 1203, 1211, 1229, 1264, 1274, 1317, 1326, 1358, 1367, 1386, 1404, 1420, 1472, 1481, 1492, 1532, 1537, 1641, 1650, 1772, 1857, 3014, 3044, 3066, 3095, 3114, 3159, 3168, 3186, 3194, 3203, 3212, 3222
Zero-point energy: 580 kJ/mol
Entropy at 298.15 K (vibrations below 60 cm^-1 counted as 60): 503.7 J/(mol K)
Rotational constants (GHz): 0.856, 0.368, 0.286

CC(=O)C[C@H]1C(=O)OC[C@H]1C(C)C, C10H16O3

Vibrational wavenumbers, cm⁻¹: 22, 50, 83, 96, 108, 137, 180, 204, 230, 246, 262, 283, 303, 336, 374, 458, 486, 496, 549, 600, 637, 721, 750, 774, 831, 846, 902, 916, 934, 959, 980, 988, 990, 1038, 1056, 1094, 1144, 1146, 1174, 1183, 1193, 1217, 1237, 1252, 1260, 1306, 1333, 1355, 1376, 1391, 1398, 1402, 1414, 1421, 1435, 1460, 1475, 1486, 1494, 1504, 1514, 1516, 1532, 1771, 1837, 3022, 3031, 3032, 3037, 3044, 3049, 3062, 3085, 3096, 3103, 3111, 3112, 3116, 3116, 3132, 3167
Zero-point energy: 655 kJ/mol
Entropy at 298.15 K (vibrations below 60 cm^-1 counted as 60): 487.6 J/(mol K)
Rotational constants (GHz): 0.986, 0.648, 0.494